Calculated deprotonation enthalpy by substituent (gas phase, 298.15 K, ±0.5 kcal/mol)

substituent: molecule, product, deprotonation enthalpy (kcal/mol)
- cyano: CC(C)C(N)C(=O)NCC#N, CC(C)C(N)C(=O)N[CH-]C#N, 362.7
- formyl: CC(C)C(N)C(=O)NCC=O, CC(C)C(N)C(=O)N[CH-]C=O, 350.9
- nitro: CC(C)C(N)C(=O)NC[N+](=O)[O-], CC(C)C(N)C(=O)N[CH-][N+](=O)[O-], 344.9
- carboxy: CC(C)C(N)C(=O)NCC(=O)O, CC(C)C(N)C(=O)N[CH-]C(=O)O, 358.7
- methylsulfonyl: CC(C)C(N)C(=O)NCS(C)(=O)=O, CC(C)C(N)C(=O)N[CH-]S(C)(=O)=O, 360.9
- carbamoyl: CC(C)C(N)C(=O)NCC(N)=O, CC(C)C(N)C(=O)N[CH-]C(N)=O, 361.9
- methoxycarbonyl: COC(=O)CNC(=O)C(N)C(C)C, COC(=O)[CH-]NC(=O)C(N)C(C)C, 358.8
- acetyl: CC(=O)CNC(=O)C(N)C(C)C, CC(=O)[CH-]NC(=O)C(N)C(C)C, 353.3